**Proton affinities of COc1cnc(C(C)C)cn1, computed (gas phase, 298.15 K, ±0.5 kcal/mol)**

| ion formed | atom | proton affinity (kcal/mol) |
| --- | --- | --- |
| COc1c[nH+]c(C(C)C)cn1 | N | 220.3 |
| COc1cnc(C(C)C)c[nH+]1 | N | 216.3 |
| C[OH+]c1cnc(C(C)C)cn1 | O | 182.3 |